Conformers (calculated, isolated molecules, atoms numbered as in the SMILES, hydrogens last, ±0.4 kJ/mol)

**O=[N+]([O-])[C@H]1CC[C@H](Cl)CC1**

conformer  shape                                                        relative energy (kJ/mol)
1          O1-N2-C4-C5 119°; N2 on C4 equatorial; Cl8 on C7 equatorial  0.0
2          O1-N2-C4-C5 113°                                             22.6
3          O1-N2-C4-C5 125°                                             24.3
4          O1-N2-C4-C5 -158°                                            28.2

**CN(c1ccccc1)c1ccc([C@@H](O)/C=N/O)cc1C#N**

conformer  shape                                                                                                                                     relative energy (kJ/mol)
1          C1-N2-C3-C4 170°; C1-N2-C9-C10 111°; C11-C12-C13-O14 151°; C12-C13-O14-H33 131°; C12-C13-C15-N16 -126°; hydrogen bond O14-H···N16 2.04 Å  0.0
2          C1-N2-C3-C4 -7°; C1-N2-C9-C10 111°; C11-C12-C13-O14 174°; C12-C13-O14-H33 -177°; C12-C13-C15-N16 119°                                     0.5
3          C1-N2-C3-C4 109°; C1-N2-C9-C10 -12°; C11-C12-C13-O14 130°; C12-C13-O14-H33 129°; C12-C13-C15-N16 -124°; hydrogen bond O14-H···N16 2.04 Å  3.1
4          C1-N2-C3-C4 109°; C1-N2-C9-C10 -12°; C11-C12-C13-O14 -5°; C12-C13-O14-H33 -177°; C12-C13-C15-N16 121°                                     3.4